**Interaction energies, calculated (gas phase, molecules kept rigid in the shapes that they have in contact, zero with the same shapes far apart, ±0.4 kJ/mol)**

**C[C@@H](C[SiH3])N=O and Nc1ccccc1, N···N**

distance (Å): energy (kJ/mol)
2.93: -15
3.13: -25
3.33: -27
3.53: -26
3.73: -23
4.03: -18
4.33: -14
4.83: -9
5.33: -6
6.33: -3
7.33: -1
9.33: 0

**C[SiH2][S@@](C)=O and COC, S···C**

3.11: -10
3.31: -21
3.51: -24
3.71: -22
3.91: -20
4.21: -15
4.51: -11
5.01: -7
5.51: -4
6.51: -2
7.51: -1
9.51: 0